Bonds broken and formed, calculated (isolated molecules, 298.15 K, bond dissociation enthalpies in kJ/mol, from a machine-learned potential, ±2 kJ/mol)

N#CCNC(=O)CN + Cl -> NCC(=O)Cl + N#CCN: ΔH 58.8 kJ/mol
  broken: C-N in N#CCNC(=O)CN 410.6, Cl-H in Cl 431.1
  formed: C-Cl in NCC(=O)Cl 353.3, N-H in N#CCN 429.6